# Computed isomers of C10H15NOSi (gas phase, 298.15 K, ±1 kJ/mol)

isomer,relative enthalpy (kJ/mol)
C[Si](C)(C)c1cccc(/C=N/O)c1,0
C[Si](C)(C)c1cccc(/C=N\O)c1,9